Bond strengths, calculated (gas phase, 298.15 K, machine-learned potential, ±2 kJ/mol)

**CN(C[N+](=O)[O-])N=O**

| bond | radicals formed | bond dissociation enthalpy (kJ/mol) |
| --- | --- | --- |
| C-H | [CH2]N(C[N+](=O)[O-])N=O + hydrogen atom ([H]) | 390.7 |
| C-H | CN([CH][N+](=O)[O-])N=O + hydrogen atom ([H]) | 385.7 |
| C-N | methyl radical ([CH3]) + O=N[N]C[N+](=O)[O-] | 301.8 |
| C-N | C[N]N=O + [CH2][N+](=O)[O-] | 283.8 |
| C-N | [CH2]N(C)N=O + O=[N+][O-] | 203.9 |
| N-N | C[N]C[N+](=O)[O-] + [N]=O | 194.6 |

**CN(C[SiH3])N=O**

| bond | radicals formed | bond dissociation enthalpy (kJ/mol) |
| --- | --- | --- |
| C-H | [CH2]N(C[SiH3])N=O + hydrogen atom ([H]) | 381.0 |
| Si-H | CN(C[SiH2])N=O + hydrogen atom ([H]) | 376.3 |
| C-H | CN([CH][SiH3])N=O + hydrogen atom ([H]) | 360.5 |
| C-Si | [CH2]N(C)N=O + [SiH3] | 308.9 |
| C-N | methyl radical ([CH3]) + O=N[N]C[SiH3] | 290.0 |
| C-N | C[N]N=O + [CH2][SiH3] | 272.3 |
| N-N | C[N]C[SiH3] + [N]=O | 184.8 |

**CN(C[Si](C)(C)C)N=O**

| bond | radicals formed | bond dissociation enthalpy (kJ/mol) |
| --- | --- | --- |
| C-H | [CH2][Si](C)(C)CN(C)N=O + hydrogen atom ([H]) | 423.6 |
| C-Si | CN(C[Si](C)C)N=O + methyl radical ([CH3]) | 388.0 |
| C-H | [CH2]N(C[Si](C)(C)C)N=O + hydrogen atom ([H]) | 376.0 |
| C-H | CN([CH][Si](C)(C)C)N=O + hydrogen atom ([H]) | 361.1 |
| C-Si | [CH2]N(C)N=O + C[Si](C)C | 331.9 |
| C-N | methyl radical ([CH3]) + C[Si](C)(C)C[N]N=O | 286.5 |
| C-N | C[N]N=O + [CH2][Si](C)(C)C | 277.3 |
| N-N | C[N]C[Si](C)(C)C + [N]=O | 185.3 |

**CN(Cc1ccc(C#N)cc1)N=O**

| bond | radicals formed | bond dissociation enthalpy (kJ/mol) |
| --- | --- | --- |
| C-C | CN(Cc1cc[c]cc1)N=O + [C]#N | 557.8 |
| C-H | CN(Cc1c[c]c(C#N)cc1)N=O + hydrogen atom ([H]) | 480.0 |
| C-H | CN(Cc1[c]cc(C#N)cc1)N=O + hydrogen atom ([H]) | 478.4 |
| C-C | [CH2]N(C)N=O + N#Cc1cc[c]cc1 | 385.6 |
| C-H | [CH2]N(Cc1ccc(C#N)cc1)N=O + hydrogen atom ([H]) | 378.7 |
| C-H | CN([CH]c1ccc(C#N)cc1)N=O + hydrogen atom ([H]) | 355.0 |
| C-N | methyl radical ([CH3]) + N#Cc1ccc(C[N]N=O)cc1 | 292.9 |
| C-N | C[N]N=O + [CH2]c1ccc(C#N)cc1 | 233.4 |
| N-N | C[N]Cc1ccc(C#N)cc1 + [N]=O | 189.8 |

**CN(Cc1ccc(C(F)(F)F)cc1)N=O**

| bond | radicals formed | bond dissociation enthalpy (kJ/mol) |
| --- | --- | --- |
| C-F | CN(Cc1ccc([C](F)F)cc1)N=O + fluorine atom ([F]) | 497.4 |
| C-H | CN(Cc1c[c]c(C(F)(F)F)cc1)N=O + hydrogen atom ([H]) | 478.2 |
| C-H | CN(Cc1[c]cc(C(F)(F)F)cc1)N=O + hydrogen atom ([H]) | 474.7 |
| C-C | CN(Cc1cc[c]cc1)N=O + F[C](F)F | 461.7 |
| C-C | [CH2]N(C)N=O + FC(F)(F)c1cc[c]cc1 | 386.1 |
| C-H | [CH2]N(Cc1ccc(C(F)(F)F)cc1)N=O + hydrogen atom ([H]) | 378.7 |
| C-H | CN([CH]c1ccc(C(F)(F)F)cc1)N=O + hydrogen atom ([H]) | 353.3 |
| C-N | methyl radical ([CH3]) + O=N[N]Cc1ccc(C(F)(F)F)cc1 | 293.1 |
| C-N | C[N]N=O + [CH2]c1ccc(C(F)(F)F)cc1 | 237.4 |
| N-N | C[N]Cc1ccc(C(F)(F)F)cc1 + [N]=O | 191.5 |

**CN(Cc1ccc(F)cc1)N=O**

| bond | radicals formed | bond dissociation enthalpy (kJ/mol) |
| --- | --- | --- |
| C-F | CN(Cc1cc[c]cc1)N=O + fluorine atom ([F]) | 529.3 |
| C-H | CN(Cc1c[c]c(F)cc1)N=O + hydrogen atom ([H]) | 482.5 |
| C-H | CN(Cc1[c]cc(F)cc1)N=O + hydrogen atom ([H]) | 476.8 |
| C-C | [CH2]N(C)N=O + Fc1cc[c]cc1 | 388.8 |
| C-H | [CH2]N(Cc1ccc(F)cc1)N=O + hydrogen atom ([H]) | 378.1 |
| C-H | CN([CH]c1ccc(F)cc1)N=O + hydrogen atom ([H]) | 355.5 |
| C-N | methyl radical ([CH3]) + O=N[N]Cc1ccc(F)cc1 | 292.8 |
| C-N | C[N]N=O + [CH2]c1ccc(F)cc1 | 239.8 |
| N-N | C[N]Cc1ccc(F)cc1 + [N]=O | 194.2 |

**CN(Cc1ccc(N)cc1)N=O**

| bond | radicals formed | bond dissociation enthalpy (kJ/mol) |
| --- | --- | --- |
| C-H | CN(Cc1[c]cc(N)cc1)N=O + hydrogen atom ([H]) | 474.6 |
| C-H | CN(Cc1c[c]c(N)cc1)N=O + hydrogen atom ([H]) | 474.1 |
| C-N | CN(Cc1cc[c]cc1)N=O + amino radical ([NH2]) | 438.1 |
| C-C | [CH2]N(C)N=O + Nc1cc[c]cc1 | 392.2 |
| N-H | CN(Cc1ccc([NH])cc1)N=O + hydrogen atom ([H]) | 382.0 |
| C-H | [CH2]N(Cc1ccc(N)cc1)N=O + hydrogen atom ([H]) | 377.6 |
| C-H | CN([CH]c1ccc(N)cc1)N=O + hydrogen atom ([H]) | 352.2 |
| C-N | methyl radical ([CH3]) + Nc1ccc(C[N]N=O)cc1 | 292.4 |
| C-N | C[N]N=O + [CH2]c1ccc(N)cc1 | 238.9 |
| N-N | C[N]Cc1ccc(N)cc1 + [N]=O | 200.8 |

**CN(Cc1ccco1)N=O**

| bond | radicals formed | bond dissociation enthalpy (kJ/mol) |
| --- | --- | --- |
| C-H | CN(Cc1[c]cco1)N=O + hydrogen atom ([H]) | 502.3 |
| C-H | CN(Cc1c[c]co1)N=O + hydrogen atom ([H]) | 502.0 |
| C-H | CN(Cc1cc[c]o1)N=O + hydrogen atom ([H]) | 501.4 |
| C-C | [CH2]N(C)N=O + [c]1ccco1 | 419.1 |
| C-H | [CH2]N(Cc1ccco1)N=O + hydrogen atom ([H]) | 377.2 |
| C-H | CN([CH]c1ccco1)N=O + hydrogen atom ([H]) | 339.9 |
| C-N | methyl radical ([CH3]) + O=N[N]Cc1ccco1 | 289.7 |
| C-N | C[N]N=O + [CH2]c1ccco1 | 221.0 |
| N-N | C[N]Cc1ccco1 + [N]=O | 194.8 |